**Computed bond strengths (gas phase, 298.15 K, some bonds left out, ±0.02 eV)**

**C=Cc1nncs1**

| bond | radicals formed | bond dissociation enthalpy (eV) |
| --- | --- | --- |
| C-C | [CH]=C + [c]1nncs1 | 5.179 |
| C-H | [CH]=Cc1nncs1 + [H] | 4.839 |
| C-H | C=Cc1nn[c]s1 + [H] | 4.930 |

**CC(=O)C1COC(c2ccccc2)C1**

| bond | radicals formed | bond dissociation enthalpy (eV) |
| --- | --- | --- |
| C-C | [CH3] + O=[C]C1COC(c2ccccc2)C1 | 3.671 |
| C-C | C[C]=O + [CH]1COC(c2ccccc2)C1 | 3.508 |
| C-C | CC(=O)C1C[CH]OC1 + [c]1ccccc1 | 4.265 |
| C-H | [CH2]C(=O)C1COC(c2ccccc2)C1 + [H] | 4.165 |
| C-H | CC(=O)[C]1COC(c2ccccc2)C1 + [H] | 3.820 |
| C-H | CC(=O)C1[CH]OC(c2ccccc2)C1 + [H] | 4.062 |
| C-H | CC(=O)C1CO[C](c2ccccc2)C1 + [H] | 3.514 |
| C-H | CC(=O)C1COC(c2[c]cccc2)C1 + [H] | 4.884 |
| C-H | CC(=O)C1COC(c2c[c]ccc2)C1 + [H] | 4.877 |
| C-H | CC(=O)C1COC(c2cc[c]cc2)C1 + [H] | 4.894 |
| C-H | CC(=O)C1[CH]C(c2ccccc2)OC1 + [H] | 4.256 |

**O=C(CF)C1CO1**

| bond | radicals formed | bond dissociation enthalpy (eV) |
| --- | --- | --- |
| C-C | O=[C]C1CO1 + [CH2]F | 3.606 |
| C-F | [CH2]C(=O)C1CO1 + [F] | 4.400 |
| C-C | O=[C]CF + [CH]1CO1 | 3.824 |
| C-H | O=C([CH]F)C1CO1 + [H] | 3.913 |
| C-H | O=C(CF)[C]1CO1 + [H] | 4.173 |
| C-H | O=C(CF)C1[CH]O1 + [H] | 4.530 |

**COC(=O)c1cc(SC)on1**

| bond | radicals formed | bond dissociation enthalpy (eV) |
| --- | --- | --- |
| C-O | [CH3] + CSc1cc(C([O])=O)no1 | 3.891 |
| C-O | C[O] + CSc1cc([C]=O)no1 | 4.374 |
| C-C | CO[C]=O + CSc1c[c]no1 | 4.668 |
| C-S | COC(=O)c1c[c]on1 + C[S] | 4.038 |
| C-S | COC(=O)c1cc([S])on1 + [CH3] | 2.895 |
| C-H | [CH2]OC(=O)c1cc(SC)on1 + [H] | 4.316 |
| C-H | COC(=O)c1[c]c(SC)on1 + [H] | 5.327 |
| C-H | [CH2]Sc1cc(C(=O)OC)no1 + [H] | 4.157 |

**CC(C)(C)c1cc(CO)ccn1**

| bond | radicals formed | bond dissociation enthalpy (eV) |
| --- | --- | --- |
| C-C | [CH3] + C[C](C)c1cc(CO)ccn1 | 3.295 |
| C-C | C[C](C)C + OCc1c[c]ncc1 | 4.165 |
| C-C | CC(C)(C)c1c[c]ccn1 + [CH2]O | 4.267 |
| C-O | [CH2]c1ccnc(C(C)(C)C)c1 + [OH] | 3.551 |
| C-H | [CH2]C(C)(C)c1cc(CO)ccn1 + [H] | 4.446 |
| C-H | CC(C)(C)c1[c]c(CO)ccn1 + [H] | 4.850 |
| C-H | CC(C)(C)c1cc([CH]O)ccn1 + [H] | 3.592 |
| O-H | CC(C)(C)c1cc(C[O])ccn1 + [H] | 4.556 |
| C-H | CC(C)(C)c1cc(CO)[c]cn1 + [H] | 4.931 |
| C-H | CC(C)(C)c1cc(CO)c[c]n1 + [H] | 4.634 |

**Nc1ccc(C=CC=C=O)cc1**

| bond | radicals formed | bond dissociation enthalpy (eV) |
| --- | --- | --- |
| C-N | [NH2] + O=C=CC=Cc1cc[c]cc1 | 4.526 |
| C-C | Nc1cc[c]cc1 + [CH]=CC=C=O | 5.155 |
| C-C | [CH]=Cc1ccc(N)cc1 + [CH]=C=O | 4.654 |
| N-H | [NH]c1ccc(C=CC=C=O)cc1 + [H] | 3.794 |
| C-H | Nc1[c]cc(C=CC=C=O)cc1 + [H] | 4.900 |
| C-H | Nc1c[c]c(C=CC=C=O)cc1 + [H] | 4.844 |
| C-H | Nc1ccc([C]=CC=C=O)cc1 + [H] | 4.546 |
| C-H | Nc1ccc(C=[C]C=C=O)cc1 + [H] | 4.569 |
| C-H | Nc1ccc(C=C[C]=C=O)cc1 + [H] | 3.934 |

**CCCNS(=O)(=O)Cc1ccccc1**

| bond | radicals formed | bond dissociation enthalpy (eV) |
| --- | --- | --- |
| C-C | [CH3] + [CH2]CNS(=O)(=O)Cc1ccccc1 | 3.923 |
| C-C | [CH2]C + [CH2]NS(=O)(=O)Cc1ccccc1 | 3.745 |
| C-N | [CH2]CC + [NH]S(=O)(=O)Cc1ccccc1 | 3.921 |
| N-S | CCC[NH] + O=[S](=O)Cc1ccccc1 | 3.289 |
| C-S | CCCN[S](=O)=O + [CH2]c1ccccc1 | 2.770 |
| C-C | [CH2]S(=O)(=O)NCCC + [c]1ccccc1 | 4.635 |
| C-H | [CH2]CCNS(=O)(=O)Cc1ccccc1 + [H] | 4.413 |
| C-H | C[CH]CNS(=O)(=O)Cc1ccccc1 + [H] | 4.305 |
| C-H | CC[CH]NS(=O)(=O)Cc1ccccc1 + [H] | 4.098 |
| N-H | CCC[N]S(=O)(=O)Cc1ccccc1 + [H] | 4.395 |
| C-H | CCCNS(=O)(=O)[CH]c1ccccc1 + [H] | 3.997 |
| C-H | CCCNS(=O)(=O)Cc1[c]cccc1 + [H] | 4.906 |
| C-H | CCCNS(=O)(=O)Cc1c[c]ccc1 + [H] | 4.893 |
| C-H | CCCNS(=O)(=O)Cc1cc[c]cc1 + [H] | 4.899 |

**CCc1ccc(C(C)(C)C)cc1Cl**

| bond | radicals formed | bond dissociation enthalpy (eV) |
| --- | --- | --- |
| C-C | [CH3] + [CH2]c1ccc(C(C)(C)C)cc1Cl | 3.372 |
| C-C | [CH2]C + CC(C)(C)c1cc[c]c(Cl)c1 | 4.545 |
| C-C | CCc1cc[c]cc1Cl + C[C](C)C | 4.293 |
| C-C | CCc1ccc([C](C)C)cc1Cl + [CH3] | 3.295 |
| C-Cl | CCc1[c]cc(C(C)(C)C)cc1 + [Cl] | 4.224 |
| C-H | [CH2]Cc1ccc(C(C)(C)C)cc1Cl + [H] | 4.427 |
| C-H | C[CH]c1ccc(C(C)(C)C)cc1Cl + [H] | 3.802 |
| C-H | CCc1[c]cc(C(C)(C)C)cc1Cl + [H] | 4.866 |
| C-H | CCc1c[c]c(C(C)(C)C)cc1Cl + [H] | 4.848 |
| C-H | [CH2]C(C)(C)c1ccc(CC)c(Cl)c1 + [H] | 4.428 |
| C-H | CCc1ccc(C(C)(C)C)[c]c1Cl + [H] | 4.890 |